Geometry, computed (isolated molecules, Å, at the energy minimum):

CC(=O)Nc1cc(C(C)(C)C)ccn1, C11H16N2O:

Rotational constants (GHz): 1.193, 0.423, 0.335

30
CC(=O)Nc1cc(C(C)(C)C)ccn1 C11H16N2O
H -2.450 0.253 -0.390
C 1.488 -0.272 -0.884
C -1.328 0.923 1.357
C -2.426 1.095 0.301
C 1.736 -3.136 -3.340
H 0.961 2.555 1.575
H -3.400 1.162 0.788
O -0.095 -2.492 -1.951
H -0.499 -0.935 -0.487
C -1.395 2.100 2.326
N 2.488 0.587 -0.671
H -2.541 -0.318 2.645
H -0.644 2.015 3.112
H 1.409 -2.806 -4.325
C -1.575 -0.371 2.141
H -1.255 3.052 1.814
C 1.061 1.733 0.885
H 3.079 2.253 0.363
C 1.052 -2.285 -2.298
H -0.802 -0.520 2.895
H 1.418 -4.165 -3.206
C 0.022 0.832 0.659
C 0.249 -0.197 -0.254
H -2.375 2.117 2.801
H 2.822 -3.077 -3.294
H 2.764 -1.170 -2.159
H -1.582 -1.240 1.485
H -2.268 2.005 -0.277
C 2.259 1.565 0.202
N 1.824 -1.264 -1.814

CC(=O)Nc1cc(C(C)C)ccn1, C10H14N2O:

Rotational constants (GHz): 1.218, 0.515, 0.393

27
CC(=O)Nc1cc(C(C)C)ccn1 C10H14N2O
C -1.329 2.384 0.674
H 2.397 1.652 1.737
H 2.922 1.488 -0.693
N -2.013 1.479 -0.025
H -3.968 -2.022 -2.103
H -1.863 3.293 0.917
H 0.486 2.980 1.650
H 3.191 -0.587 2.425
H -3.104 -0.167 -1.235
C -0.059 0.069 0.022
C -2.986 -2.418 -2.351
O -0.790 -2.307 -1.420
H 1.526 -0.334 2.962
C 2.068 0.775 1.174
H 4.013 0.487 0.272
C 2.165 -0.446 2.087
C -1.871 -1.770 -1.566
H 0.381 -0.869 -0.271
C 2.978 0.616 -0.043
C 0.641 1.024 0.754
H -2.801 -2.256 -3.412
C -0.015 2.207 1.084
H -2.960 -3.487 -2.163
C -1.376 0.348 -0.338
N -2.182 -0.533 -1.068
H 1.857 -1.348 1.557
H 2.691 -0.259 -0.626